**Calculated isomers (gas phase, 298.15 K, from a machine-learned potential, ±0.012 eV)**

**C11H13F**

| isomer | ΔH relative to the lowest isomer listed (eV) |
| --- | --- |
| FCC/C=C/Cc1ccccc1 | 0.000 |
| FCC/C=C\Cc1ccccc1 | 0.038 |

**C7H10N2OS**

| isomer | ΔH relative to the lowest isomer listed (eV) |
| --- | --- |
| C=C[C@H](C#N)N/C=C\[S@@](C)=O | 0.008 |
| C=C[C@H](C#N)N/C=C/[S@](C)=O | 0.056 |
| C=C[C@H](C#N)N/C=C\[S@](C)=O | 0.000 |
| C=C[C@H](C#N)N/C=C/[S@@](C)=O | 0.075 |

**C16H22F3N3O**

| isomer | ΔH relative to the lowest isomer listed (eV) |
| --- | --- |
| NCc1ncccc1[C@H](O)N1CC[C@H]2CC[C@@H](C(F)(F)F)[C@H]2C1 | 0.031 |
| NCc1ncccc1[C@H](O)N1CC[C@H]2CC[C@@H](C(F)(F)F)[C@@H]2C1 | 0.067 |
| NCc1ncccc1[C@H](O)N1CC[C@H]2CC[C@H](C(F)(F)F)[C@@H]2C1 | 0.113 |
| NCc1ncccc1[C@H](O)N1CC[C@H]2CC[C@H](C(F)(F)F)[C@H]2C1 | 0.000 |

**C12H18FN7O3S**

| isomer | ΔH relative to the lowest isomer listed (eV) |
| --- | --- |
| NN[C@H](N[C@@H]1C[C@H](F)[C@]2(/C(=N\O)C(N)=O)OCN[C@H]12)c1ccsn1 | 0.000 |
| NN[C@H](N[C@H]1C[C@@H](F)[C@@]2(/C(=N\O)C(N)=O)OCN[C@@H]12)c1ccsn1 | 0.046 |
| NN[C@H](N[C@@H]1C[C@H](F)[C@]2(/C(=N\O)C(N)=O)OCN[C@@H]12)c1ccsn1 | 0.877 |
| NN[C@H](N[C@H]1C[C@H](F)[C@]2(/C(=N\O)C(N)=O)OCN[C@@H]12)c1ccsn1 | 1.009 |

**C11H14FN3O4S**

| isomer | ΔH relative to the lowest isomer listed (eV) |
| --- | --- |
| C[C@H](C#N)c1cc(C[C@H](O)F)c(NO)cc1S(N)(=O)=O | 0.090 |
| C[C@H](C#N)c1cc(C[C@@H](O)F)c(NO)cc1S(N)(=O)=O | 0.000 |

**C11H10ClNO2**

| isomer | ΔH relative to the lowest isomer listed (eV) |
| --- | --- |
| O=[N+]([O-])c1ccc(/C=C/C=C/CCl)cc1 | 0.000 |
| O=[N+]([O-])c1ccc(/C=C\C=C\CCl)cc1 | 0.104 |
| O=[N+]([O-])c1ccc(/C=C\C=C/CCl)cc1 | 0.174 |
| O=[N+]([O-])c1ccc(/C=C/C=C\CCl)cc1 | 0.066 |